# Calculated conformers (gas phase, atoms numbered as in the SMILES, hydrogens last, ±0.4 kJ/mol)

## CC(=O)[C@H]1Cc2c1ncnc2N(C)C

| conformer | shape | energy above the lowest (kJ/mol) |
| --- | --- | --- |
| 1 | C1-C2-C4-C5 -170°; N10-C11-N12-C13 -11° | 0.00 |
| 2 | C1-C2-C4-C5 -169°; N10-C11-N12-C13 -10° | 0.09 |
| 3 | C1-C2-C4-C5 -169°; N10-C11-N12-C13 12° | 0.34 |
| 4 | C1-C2-C4-C5 -76°; N10-C11-N12-C13 -167° | 7.39 |

## OCC/C(=N\O)C1CCC1

| conformer | shape | energy above the lowest (kJ/mol) |
| --- | --- | --- |
| 1 | H11-O1-C2-C3 -24°; O1-C2-C3-C4 -51°; C2-C3-C4-N5 89°; C4-N5-O6-H16 179°; C3-C4-C7-C8 69°; hydrogen bond O1-H···O6 2.04 Å | 0.00 |
| 2 | H11-O1-C2-C3 -18°; O1-C2-C3-C4 72°; C2-C3-C4-N5 -86°; C4-N5-O6-H16 -179°; C3-C4-C7-C8 175°; hydrogen bond O1-H···O6 1.96 Å | 0.39 |
| 3 | H11-O1-C2-C3 173°; O1-C2-C3-C4 -64°; C2-C3-C4-N5 -80°; C4-N5-O6-H16 -178°; C3-C4-C7-C8 173° | 2.39 |
| 4 | H11-O1-C2-C3 -79°; O1-C2-C3-C4 57°; C2-C3-C4-N5 75°; C4-N5-O6-H16 177°; C3-C4-C7-C8 -70° | 3.00 |
| 5 | H11-O1-C2-C3 175°; O1-C2-C3-C4 176°; C2-C3-C4-N5 82°; C4-N5-O6-H16 178°; C3-C4-C7-C8 -67° | 5.82 |

## CC(C)c1cc(NN)cc(C(F)F)c1[Si](C)(C)C

| conformer | shape | energy above the lowest (kJ/mol) |
| --- | --- | --- |
| 1 | C1-C2-C4-C5 64°; C5-C6-N7-N8 158°; C6-N7-N8-H28 -36°; C9-C10-C11-F12 -10°; C10-C14-Si15-C16 -7° | 0.00 |
| 2 | C1-C2-C4-C5 -64°; C5-C6-N7-N8 -23°; C6-N7-N8-H28 -35°; C9-C10-C11-F12 -110°; C10-C14-Si15-C16 -111° | 0.15 |
| 3 | C1-C2-C4-C5 60°; C5-C6-N7-N8 -162°; C6-N7-N8-H28 93°; C9-C10-C11-F12 -108°; C10-C14-Si15-C16 8° | 5.61 |
| 4 | C1-C2-C4-C5 -65°; C5-C6-N7-N8 -24°; C6-N7-N8-H28 -34°; C9-C10-C11-F12 -120°; C10-C14-Si15-C16 -116° | 8.88 |
| 5 | C1-C2-C4-C5 -64°; C5-C6-N7-N8 -24°; C6-N7-N8-H28 -35°; C9-C10-C11-F12 -126°; C10-C14-Si15-C16 -112° | 9.13 |

## Cc1ccc(-c2ccc(C(=O)O)cc2)cc1

| conformer | shape | energy above the lowest (kJ/mol) |
| --- | --- | --- |
| 1 | C4-C5-C6-C7 -38°; C8-C9-C10-O11 180°; C9-C10-O12-H24 180° | 0.00 |
| 2 | C4-C5-C6-C7 -142°; C8-C9-C10-O11 -161°; C9-C10-O12-H24 7° | 25.11 |